# Electron affinities of radicals (calculated, isolated molecules, 298.15 K, machine-learned potential, ±2 kJ/mol)

| radical | anion | electron affinity (kJ/mol) |
| --- | --- | --- |
| CC1CCC[C]1C#N | CC1CCC[C-]1C#N | 114 |
| CC1CCC[C]1C(N)=O | CC1CCC[C-]1C(N)=O | 128 |
| CC(=O)C1CCCC1[NH] | CC(=O)C1CCCC1[NH-] | 131 |
| CC(=O)[C]1CCCC1N | CC(=O)[C-]1CCCC1N | 165 |
| CC(=O)[C]1CCCC1S | CC(=O)[C-]1CCCC1S | 180 |
| CC(=O)[C]1CCCC1O | CC(=O)[C-]1CCCC1O | 184 |
| [CH2]C(=O)C1CCCC1N | [CH2-]C(=O)C1CCCC1N | 199 |
| [CH2]C(=O)C1CCCC1S | [CH2-]C(=O)C1CCCC1S | 202 |
| [CH2]C(=O)C1CCCC1O | [CH2-]C(=O)C1CCCC1O | 230 |
| CC(=O)C1CCCC1[O] | CC(=O)C1CCCC1[O-] | 239 |
| CC(=O)C1CCCC1[S] | CC(=O)C1CCCC1[S-] | 240 |
| CC1CCCC1C([NH])=O | CC1CCCC1C([NH-])=O | 278 |